# Conformers, calculated (gas phase, atoms numbered as in the SMILES, hydrogens last, from a machine-learned potential, ±0.4 kJ/mol)

## CC(C)/C=C/C=C/C=C\Oc1ccccc1

conformer  shape                                                                                            relative energy (kJ/mol)
1          C1-C2-C4-C5 -120°; C4-C5-C6-C7 179°; C6-C7-C8-C9 -179°; C8-C9-O10-C11 -152°; C9-O10-C11-C12 31°  0.0
2          C1-C2-C4-C5 115°; C4-C5-C6-C7 178°; C6-C7-C8-C9 178°; C8-C9-O10-C11 153°; C9-O10-C11-C12 152°    0.0
3          C1-C2-C4-C5 123°; C4-C5-C6-C7 179°; C6-C7-C8-C9 -179°; C8-C9-O10-C11 -154°; C9-O10-C11-C12 29°   1.1
4          C1-C2-C4-C5 123°; C4-C5-C6-C7 -179°; C6-C7-C8-C9 -180°; C8-C9-O10-C11 150°; C9-O10-C11-C12 154°  1.1
5          C1-C2-C4-C5 120°; C4-C5-C6-C7 -28°; C6-C7-C8-C9 178°; C8-C9-O10-C11 153°; C9-O10-C11-C12 154°    12.9

## CC(C)/C=C/C=C\C=C/Oc1ccccc1

conformer  shape                                                                                              relative energy (kJ/mol)
1          C1-C2-C4-C5 119°; C4-C5-C6-C7 -179°; C6-C7-C8-C9 -179°; C8-C9-O10-C11 -151°; C9-O10-C11-C12 -152°  0.0
2          C1-C2-C4-C5 118°; C4-C5-C6-C7 179°; C6-C7-C8-C9 -176°; C8-C9-O10-C11 -154°; C9-O10-C11-C12 29°     0.1
3          C1-C2-C4-C5 122°; C4-C5-C6-C7 179°; C6-C7-C8-C9 179°; C8-C9-O10-C11 153°; C9-O10-C11-C12 152°      1.0
4          C1-C2-C4-C5 122°; C4-C5-C6-C7 179°; C6-C7-C8-C9 179°; C8-C9-O10-C11 150°; C9-O10-C11-C12 -28°      1.1

## CC(C)/C=C/C=C\C=C\Oc1ccccc1

conformer  shape                                                                                             relative energy (kJ/mol)
1          C1-C2-C4-C5 117°; C4-C5-C6-C7 179°; C6-C7-C8-C9 -179°; C8-C9-O10-C11 154°; C9-O10-C11-C12 154°    0.0
2          C1-C2-C4-C5 -123°; C4-C5-C6-C7 180°; C6-C7-C8-C9 180°; C8-C9-O10-C11 -153°; C9-O10-C11-C12 -155°  1.0
3          C1-C2-C4-C5 118°; C4-C5-C6-C7 -180°; C6-C7-C8-C9 178°; C8-C9-O10-C11 1°; C9-O10-C11-C12 -97°      1.8
4          C1-C2-C4-C5 117°; C4-C5-C6-C7 41°; C6-C7-C8-C9 -177°; C8-C9-O10-C11 -2°; C9-O10-C11-C12 91°       10.6

## C=C(C)C[C@@H](O)[C@H](O)c1ccc(OC)cc1

conformer  shape                                                                                                                          relative energy (kJ/mol)
1          C1-C2-C4-C5 -118°; C2-C4-C5-O6 -70°; C4-C5-O6-H25 170°; C4-C5-C7-O8 -175°; C5-C7-O8-H27 -179°; hydrogen bond O6-H···O8 2.13 Å  0.0
2          C1-C2-C4-C5 -118°; C2-C4-C5-O6 -70°; C4-C5-O6-H25 171°; C4-C5-C7-O8 -175°; C5-C7-O8-H27 -179°; hydrogen bond O6-H···O8 2.13 Å  0.4
3          C1-C2-C4-C5 99°; C2-C4-C5-O6 65°; C4-C5-O6-H25 169°; C4-C5-C7-O8 -174°; C5-C7-O8-H27 180°; hydrogen bond O6-H···O8 2.13 Å      1.6
4          C1-C2-C4-C5 115°; C2-C4-C5-O6 177°; C4-C5-O6-H25 -174°; C4-C5-C7-O8 -63°; C5-C7-O8-H27 -37°; hydrogen bond O8-H···O6 2.20 Å    2.7
5          C1-C2-C4-C5 126°; C2-C4-C5-O6 157°; C4-C5-O6-H25 169°; C4-C5-C7-O8 -176°; C5-C7-O8-H27 -178°; hydrogen bond O6-H···O8 2.16 Å   3.2

## CC(=O)NC/C=C/c1cccc(C(C)(C)C)c1

conformer  shape                                                                                         relative energy (kJ/mol)
1          C1-C2-N4-C5 -175°; C2-N4-C5-C6 95°; N4-C5-C6-C7 119°; C6-C7-C8-C9 168°; C11-C12-C13-C14 178°  0.0
2          C1-C2-N4-C5 -174°; C2-N4-C5-C6 86°; N4-C5-C6-C7 120°; C6-C7-C8-C9 -7°; C11-C12-C13-C14 -1°    0.2
3          C1-C2-N4-C5 178°; C2-N4-C5-C6 131°; N4-C5-C6-C7 118°; C6-C7-C8-C9 172°; C11-C12-C13-C14 61°   0.2
4          C1-C2-N4-C5 -176°; C2-N4-C5-C6 110°; N4-C5-C6-C7 119°; C6-C7-C8-C9 0°; C11-C12-C13-C14 -1°    0.2
5          C1-C2-N4-C5 179°; C2-N4-C5-C6 -115°; N4-C5-C6-C7 -120°; C6-C7-C8-C9 5°; C11-C12-C13-C14 0°    0.2

## CC(=O)NC/C=C\c1cccc(C(C)(C)C)c1

conformer  shape                                                                                          relative energy (kJ/mol)
1          C1-C2-N4-C5 -168°; C2-N4-C5-C6 129°; N4-C5-C6-C7 -43°; C6-C7-C8-C9 134°; C11-C12-C13-C14 178°  0.0
2          C1-C2-N4-C5 177°; C2-N4-C5-C6 -93°; N4-C5-C6-C7 130°; C6-C7-C8-C9 139°; C11-C12-C13-C14 122°   3.0
3          C1-C2-N4-C5 175°; C2-N4-C5-C6 -83°; N4-C5-C6-C7 -136°; C6-C7-C8-C9 -39°; C11-C12-C13-C14 180°  8.5
4          C1-C2-N4-C5 -180°; C2-N4-C5-C6 105°; N4-C5-C6-C7 134°; C6-C7-C8-C9 41°; C11-C12-C13-C14 0°     9.0
5          C1-C2-N4-C5 177°; C2-N4-C5-C6 128°; N4-C5-C6-C7 135°; C6-C7-C8-C9 41°; C11-C12-C13-C14 178°    9.2